## Pair of linked rings of single atoms of Cl, Na and O, Na4Cl12O8, computed

Start (Å):
Na 4.22 0.01 0.03
Cl 3.46 2.15 0.09
O 1.98 3.51 0.05
Cl 0.08 3.99 -0.06
Na -2.09 3.57 -0.08
O -3.45 2.00 0.00
Cl -3.98 0.07 0.00
Cl -3.39 -2.10 -0.01
Cl -2.15 -3.56 0.01
Cl 0.05 -3.92 -0.05
Cl 1.99 -3.59 -0.08
Cl 3.56 -2.02 -0.11
Na 8.37 0.02 0.04
O 7.64 -0.02 1.99
O 6.14 -0.07 3.48
O 4.23 -0.04 4.03
Cl 2.06 -0.00 3.63
O 0.73 0.03 2.01
Cl 0.30 -0.02 -0.03
Na 0.69 -0.09 -2.09
O 2.16 -0.05 -3.44
O 4.20 0.05 -3.90
Cl 6.25 0.04 -3.44
Cl 7.72 0.06 -2.04

Relaxed: Na4Cl10O8 and Cl2 (chlorine)
Energy released: 2402 kJ/mol, ±2%

Heated to 2200 K, 1.5 ps at each temperature: Na4Cl5, O3, 3 ClO, 2 Cl2 and O2

---

## Spring of single atoms of Li, Li24

Start (Å):
Li (1.87, 1.56, 0.37); Li (0.78, 2.28, 0.59); Li (-0.79, 2.15, 0.95); Li (-2.09, 1.25, 1.30); Li (-2.46, -0.24, 1.70); Li (-1.84, -1.56, 1.92); Li (-0.48, -2.22, 2.37); Li (0.92, -2.07, 2.58); Li (2.15, -1.18, 2.85); Li (2.36, 0.39, 3.20); Li (1.72, 1.83, 3.54); Li (0.21, 2.49, 3.95); Li (-1.28, 2.05, 4.23); Li (-2.25, 0.94, 4.56); Li (-2.30, -0.53, 4.74); Li (-1.43, -1.93, 5.07); Li (-0.05, -2.37, 5.49); Li (1.38, -1.92, 5.78); Li (2.28, -0.60, 6.13); Li (2.23, 0.94, 6.40); Li (1.26, 2.07, 6.86); Li (-0.21, 2.35, 7.12); Li (-1.65, 1.82, 7.37); Li (-2.40, 0.51, 7.72)

Relaxed: Li24
Energy released: 1079 kcal/mol, ±2%

Relaxed positions (Å):
Li (1.64, 0.59, 0.32); Li (0.19, 3.15, 1.50); Li (0.84, 0.73, 2.87); Li (-2.77, 3.61, 2.34); Li (-1.53, 0.68, 1.45); Li (-2.85, -1.92, 2.55); Li (-0.53, -3.56, 4.29); Li (0.36, -1.84, 1.83); Li (3.39, -0.14, 3.15); Li (1.44, -1.68, 4.47); Li (2.14, 2.98, 3.87); Li (-0.57, 5.14, 3.79); Li (-0.99, 2.47, 4.11); Li (-3.53, 0.93, 4.00); Li (-1.17, -0.56, 4.25); Li (-3.02, -1.79, 5.76); Li (0.07, -1.65, 6.87); Li (2.93, -3.38, 3.08); Li (2.03, -3.93, 5.99); Li (3.37, -1.17, 6.22); Li (0.06, 3.60, 6.45); Li (1.15, 0.87, 5.66); Li (-2.96, 3.89, 5.42); Li (-1.75, 1.02, 6.58)

Heated to 2200 K, 1.5 ps at each temperature: Li15, Li2 and 7 Li